**Computed enthalpies of isomers (gas phase, 298.15 K, ±0.4 kcal/mol)**

C8H16N2O

isomer: ΔH relative to the lowest isomer listed (kcal/mol)
CCO[C@@]12NCC[C@@H]1[C@H]2CN: 52.3
CN(CCN)C(=O)CC1CC1: 36.7
CC(=O)[C@@H]1CCCC[C@H]1NN: 34.1
C1CN[C@@H]2NCCC[C@H]2OC1: 31.8
NC[C@@H]1CCC(=O)[C@H](CN)C1: 15.7
CCN1CC[C@@H](NC(C)=O)C1: 12.4
NC(=O)[C@@H]1CCCCCNC1: 12.4
CC(=O)N[C@@H]1CCC[C@H](C)N1: 0.0

C8H4BrN3O3S

C#C/C(=N/O)Sc1nc(OCC#CBr)no1: 0.5
C#C/C(=N\O)Sc1nc(OCC#CBr)no1: 0.0